# Calculated heats of reaction (isolated molecules, 298.15 K, machine-learned potential, ±3 kJ/mol)

{"reaction": "CC=NOC(C)=O + ClCl -> CC(=O)ON=CCCl + Cl", "type": "chlorination of a saturated carbon", "delta_h_kj_per_mol": -104, "delta_g_kj_per_mol": -105}
{"reaction": "C=CC(NC=CC1CCC1)[Si](C)(C)C + ClCl -> C=CC(NC=CC1CCC1Cl)[Si](C)(C)C + Cl", "type": "chlorination of a saturated carbon", "delta_h_kj_per_mol": -140, "delta_g_kj_per_mol": -136}